## Reaction thermochemistry (computed, gas phase, 298.15 K, ±2 to 6 kJ/mol)

reaction	heat of reaction (kJ/mol)	ΔG (kJ/mol)
FC(F)(F)c1nncs1 + O[N+](=O)[O-] (nitric acid) = O=[N+]([O-])c1nnc(C(F)(F)F)s1 + O (water)	-74	-69
FC(F)(F)c1nncs1 + C (methane) = Cc1nncs1 + FC(F)F (fluoroform)	-16	-24
FC(F)(F)c1nncs1 + ClCl (chlorine) = FC(F)(F)c1nnc(Cl)s1 + Cl (hydrogen chloride)	-103	-101
C=Cc1cccc(NCOC)c1 + C=CC=C (1,3-butadiene) = COCNc1cccc(C2CC=CCC2)c1	-152	-89
C=Cc1cccc(NCOC)c1 + O (water) = COCNc1cccc(C(C)O)c1	-42	6
C=Cc1cccc(NCOC)c1 + C (methane) = C=C (ethylene) + COCNc1cccc(C)c1	30	24
C=Cc1cccc(NCOC)c1 + Cl (hydrogen chloride) = COCNc1cccc(C(C)Cl)c1	-60	-14
C#Cc1nc(SC)c[nH]1 + C (methane) = C#C (acetylene) + CSc1c[nH]c(C)n1	19	16
C#Cc1nc(SC)c[nH]1 + ClCl (chlorine) = C#Cc1nc(SC)c(Cl)[nH]1 + Cl (hydrogen chloride)	-107	-105
C#Cc1nc(SC)c[nH]1 + ClCl (chlorine) = C#Cc1nc(SCCl)c[nH]1 + Cl (hydrogen chloride)	-116	-112
C#Cc1nc(SC)c[nH]1 + OO (hydrogen peroxide) = C#Cc1nc(S(C)=O)c[nH]1 + O (water)	-211	-204
C=C(C)CC(=O)Cc1ccc(C#N)cc1 + C=CC=C (1,3-butadiene) = CC1(CC(=O)Cc2ccc(C#N)cc2)CC=CCC1	-160	-93
C=C(C)CC(=O)Cc1ccc(C#N)cc1 + O (water) = C=C(C)CC(=O)Cc1ccc(C(N)=O)cc1	-74	-25
C=C(C)CC(=O)Cc1ccc(C#N)cc1 + Br (hydrogen bromide) = CC(C)(Br)CC(=O)Cc1ccc(C#N)cc1	-75	-26
C=C(C)CC(=O)Cc1ccc(C#N)cc1 + ClCl (chlorine) = C=C(C)CC(=O)Cc1ccc(C#N)c(Cl)c1 + Cl (hydrogen chloride)	-114	-111
CN(C)c1ccc(F)cn1 + ClCl (chlorine) = CN(CCl)c1ccc(F)cn1 + Cl (hydrogen chloride)	-138	-134
CN(C)c1ccc(F)cn1 + O[N+](=O)[O-] (nitric acid) = CN(C)c1cc([N+](=O)[O-])c(F)cn1 + O (water)	-95	-90
CN(C)c1ccc(F)cn1 + ClCl (chlorine) = CN(C)c1ccc(F)c(Cl)n1 + Cl (hydrogen chloride)	-123	-122
CN(C)c1ccc(F)cn1 + O[N+](=O)[O-] (nitric acid) = CN(C)c1ncc(F)cc1[N+](=O)[O-] + O (water)	-98	-89
C#CCC1NC1C#C + C (methane) = C#CC (propyne) + C#CC1NC1C	5	1
C#CCC1NC1C#C + [H][H] (hydrogen) = C#CCC1NC1C=C	-177	-139
C#CCC1NC1C#C + [H][H] (hydrogen) = C#CC1NC1CC=C	-170	-133
C#CCC1NC1C#C + ClCl (chlorine) = C#CC(Cl)C1NC1C#C + Cl (hydrogen chloride)	-108	-106
CC(C)(C)CC=CC(=O)CC=O + [H][H] (hydrogen) = CC(C)(C)CC=CC(O)CC=O	-58	-20
CC(C)(C)CC=CC(=O)CC=O + BrBr (bromine) = CC(C)(C)CC(Br)C(Br)C(=O)CC=O	-93	-42
CC(C)(C)CC=CC(=O)CC=O + O (water) = CC(C)(C)CCC(O)C(=O)CC=O	-34	15
CC(C)(C)CC=CC(=O)CC=O + [H][H] (hydrogen) = CC(C)(C)CCCC(=O)CC=O	-104	-69
CC(=O)ON1CCC(Br)C1 + ClCl (chlorine) = CC(=O)ON1CC(Cl)C(Br)C1 + Cl (hydrogen chloride)	-119	-115
CC(=O)ON1CCC(Br)C1 + ClCl (chlorine) = CC(=O)ON1CCC(Cl)(Br)C1 + Cl (hydrogen chloride)	-106	-102
CC(=O)ON1CCC(Br)C1 = CC(=O)ON1CC=CC1 + Br (hydrogen bromide)	72	26
CC(=O)ON1CCC(Br)C1 + C (methane) = CC (ethane) + O=CON1CCC(Br)C1	38	36
C=CC(OC=N)c1ccc(C#N)cc1 + O[N+](=O)[O-] (nitric acid) = C=CC(OC=N)c1ccc(C#N)c([N+](=O)[O-])c1 + O (water)	-100	-92
C=CC(OC=N)c1ccc(C#N)cc1 + O[N+](=O)[O-] (nitric acid) = C=CC(OC=N)c1ccc(C#N)cc1[N+](=O)[O-] + O (water)	-108	-100
C=CC(OC=N)c1ccc(C#N)cc1 + Cl (hydrogen chloride) = CC(Cl)C(OC=N)c1ccc(C#N)cc1	-73	-28
C=CC(OC=N)c1ccc(C#N)cc1 + BrBr (bromine) = N#Cc1ccc(C(OC=N)C(Br)CBr)cc1	-122	-72
Cc1cccc(C(=O)c2cccc3ccncc23)c1OC(F)(F)F + O[N+](=O)[O-] (nitric acid) = Cc1cccc(C(=O)c2ccc([N+](=O)[O-])c3ccncc23)c1OC(F)(F)F + O (water)	-106	-99
Cc1cccc(C(=O)c2cccc3ccncc23)c1OC(F)(F)F + [H][H] (hydrogen) = Cc1cccc(C(O)c2cccc3ccncc23)c1OC(F)(F)F	-64	-26
Cc1cccc(C(=O)c2cccc3ccncc23)c1OC(F)(F)F + O (water) = Cc1cccc(C(O)(O)c2cccc3ccncc23)c1OC(F)(F)F	-4	48
Cc1cccc(C(=O)c2cccc3ccncc23)c1OC(F)(F)F + ClCl (chlorine) = Cc1cccc(C(=O)c2cc(Cl)cc3ccncc23)c1OC(F)(F)F + Cl (hydrogen chloride)	-121	-118
CC(=NO)c1ccc(C#N)cc1 + ClCl (chlorine) = CC(=NO)c1ccc(C#N)cc1Cl + Cl (hydrogen chloride)	-110	-107
CC(=NO)c1ccc(C#N)cc1 + O (water) = CC(=NO)c1ccc(C(N)=O)cc1	-73	-27
CC(=NO)c1ccc(C#N)cc1 + [H][H] (hydrogen) = CC(NO)c1ccc(C#N)cc1	-49	-13
CC(=NO)c1ccc(C#N)cc1 + ClCl (chlorine) = N#Cc1ccc(C(CCl)=NO)cc1 + Cl (hydrogen chloride)	-103	-99
OOc1ccc(C2CC2)cc1 + [H][H] (hydrogen) = Oc1ccc(C2CC2)cc1 + O (water)	-333	-339
OOc1ccc(C2CC2)cc1 + CSC (dimethyl sulfide) = Oc1ccc(C2CC2)cc1 + CS(C)=O (dimethyl sulfoxide)	-205	-201
OOc1ccc(C2CC2)cc1 + [H][H] (hydrogen) = CC(C)c1ccc(OO)cc1	-154	-121
OOc1ccc(C2CC2)cc1 + O[N+](=O)[O-] (nitric acid) = O=[N+]([O-])c1cc(C2CC2)ccc1OO + O (water)	-116	-105